**Calculated enthalpies of homolysis (isolated molecules, 298.15 K, some bonds left out, ±3 kJ/mol)**

NCN(c1ccccc1)c1cnc(N)cc1NO:

| bond | radicals formed | enthalpy of homolysis (kJ/mol) |
| --- | --- | --- |
| N-O | [NH]c1cc(N)ncc1N(CN)c1ccccc1 + hydroxyl radical, [OH] | 229 |
| C-N | [CH2]N + Nc1cc(NO)c([N]c2ccccc2)cn1 | 252 |
| O-H | NCN(c1ccccc1)c1cnc(N)cc1N[O] + hydrogen atom, [H] | 307 |
| N-H | NCN(c1ccccc1)c1cnc(N)cc1[N]O + hydrogen atom, [H] | 330 |
| C-N | amino radical, [NH2] + [CH2]N(c1ccccc1)c1cnc(N)cc1NO | 337 |
| C-N | NC[N]c1cnc(N)cc1NO + phenyl radical, [c]1ccccc1 | 351 |
| C-N | NCN(c1[c]cc(N)nc1)c1ccccc1 + [NH]O | 370 |
| C-N | NC[N]c1ccccc1 + Nc1cc(NO)[c]cn1 | 378 |
| C-H | N[CH]N(c1ccccc1)c1cnc(N)cc1NO + hydrogen atom, [H] | 386 |
| N-H | [NH]c1cc(NO)c(N(CN)c2ccccc2)cn1 + hydrogen atom, [H] | 398 |
| N-H | [NH]CN(c1ccccc1)c1cnc(N)cc1NO + hydrogen atom, [H] | 428 |
| C-N | NCN(c1ccccc1)c1cn[c]cc1NO + amino radical, [NH2] | 441 |
| C-H | NCN(c1ccccc1)c1[c]nc(N)cc1NO + hydrogen atom, [H] | 449 |
| C-H | NCN(c1[c]cccc1)c1cnc(N)cc1NO + hydrogen atom, [H] | 465 |
| C-H | NCN(c1c[c]ccc1)c1cnc(N)cc1NO + hydrogen atom, [H] | 470 |
| C-H | NCN(c1cc[c]cc1)c1cnc(N)cc1NO + hydrogen atom, [H] | 476 |
| C-H | NCN(c1ccccc1)c1cnc(N)[c]c1NO + hydrogen atom, [H] | 478 |

NCN(c1cnnc([N+](=O)[O-])c1)S(=O)(=O)c1cc(Cl)cc(S)c1N:

| bond | radicals formed | enthalpy of homolysis (kJ/mol) |
| --- | --- | --- |
| N-S | NC[N]c1cnnc([N+](=O)[O-])c1 + Nc1c(S)cc(Cl)cc1[S](=O)=O | 270 |
| S-H | NCN(c1cnnc([N+](=O)[O-])c1)S(=O)(=O)c1cc(Cl)cc([S])c1N + hydrogen atom, [H] | 327 |
| C-N | [CH2]N + Nc1c(S)cc(Cl)cc1S(=O)(=O)[N]c1cnnc([N+](=O)[O-])c1 | 329 |
| C-N | amino radical, [NH2] + [CH2]N(c1cnnc([N+](=O)[O-])c1)S(=O)(=O)c1cc(Cl)cc(S)c1N | 356 |
| C-S | NCN(c1cnnc([N+](=O)[O-])c1)[S](=O)=O + Nc1[c]cc(Cl)cc1S | 378 |
| C-S | NCN(c1cnnc([N+](=O)[O-])c1)S(=O)(=O)c1cc(Cl)c[c]c1N + sulfanyl radical, [SH] | 378 |
| N-H | [NH]c1c(S)cc(Cl)cc1S(=O)(=O)N(CN)c1cnnc([N+](=O)[O-])c1 + hydrogen atom, [H] | 395 |
| C-H | N[CH]N(c1cnnc([N+](=O)[O-])c1)S(=O)(=O)c1cc(Cl)cc(S)c1N + hydrogen atom, [H] | 398 |
| C-Cl | NCN(c1cnnc([N+](=O)[O-])c1)S(=O)(=O)c1c[c]cc(S)c1N + chlorine atom, [Cl] | 405 |
| C-N | NC[N]S(=O)(=O)c1cc(Cl)cc(S)c1N + O=[N+]([O-])c1c[c]cnn1 | 422 |
| N-H | [NH]CN(c1cnnc([N+](=O)[O-])c1)S(=O)(=O)c1cc(Cl)cc(S)c1N + hydrogen atom, [H] | 436 |
| C-H | NCN(c1[c]nnc([N+](=O)[O-])c1)S(=O)(=O)c1cc(Cl)cc(S)c1N + hydrogen atom, [H] | 464 |
| C-N | NCN(c1cnnc([N+](=O)[O-])c1)S(=O)(=O)c1[c]c(S)cc(Cl)c1 + amino radical, [NH2] | 467 |
| C-H | NCN(c1[c]c([N+](=O)[O-])nnc1)S(=O)(=O)c1cc(Cl)cc(S)c1N + hydrogen atom, [H] | 480 |
| C-H | NCN(c1cnnc([N+](=O)[O-])c1)S(=O)(=O)c1cc(Cl)[c]c(S)c1N + hydrogen atom, [H] | 481 |
| C-H | NCN(c1cnnc([N+](=O)[O-])c1)S(=O)(=O)c1[c]c(Cl)cc(S)c1N + hydrogen atom, [H] | 483 |

NCN1CCNC1F:

| bond | radicals formed | enthalpy of homolysis (kJ/mol) |
| --- | --- | --- |
| C-N | [CH2]N + FC1[N]CCN1 | 330 |
| C-N | amino radical, [NH2] + [CH2]N1CCNC1F | 341 |
| C-H | N[CH]N1CCNC1F + hydrogen atom, [H] | 385 |
| C-H | NCN1[CH]CNC1F + hydrogen atom, [H] | 388 |
| C-H | NCN1C[CH]NC1F + hydrogen atom, [H] | 389 |
| C-H | NCN1CCN[C]1F + hydrogen atom, [H] | 409 |
| N-H | NCN1CC[N]C1F + hydrogen atom, [H] | 409 |
| N-H | [NH]CN1CCNC1F + hydrogen atom, [H] | 425 |
| C-F | NCN1[CH]NCC1 + fluorine atom, [F] | 488 |